## Geometry, calculated (gas phase, Å, at the energy minimum)

### NC(=O)C(=O)CCC(=O)CCO, C7H11NO4

23
NC(=O)C(=O)CCC(=O)CCO
N -2.085 2.839 2.015
C -1.715 2.729 0.727
O -1.614 3.643 -0.068
C -1.422 1.281 0.311
O -1.603 0.376 1.095
C -0.943 1.088 -1.098
C -0.512 -0.340 -1.349
C 0.721 -0.717 -0.557
O 1.379 0.122 0.025
C 1.094 -2.178 -0.534
C 2.462 -2.423 0.077
O 2.503 -2.071 1.444
H -2.145 2.010 2.578
H -2.301 3.742 2.393
H -0.134 1.795 -1.276
H -1.753 1.389 -1.765
H -1.306 -1.046 -1.103
H -0.278 -0.489 -2.406
H 0.326 -2.701 0.042
H 1.043 -2.570 -1.554
H 2.706 -3.482 0.022
H 3.219 -1.873 -0.489
H 2.356 -1.121 1.474

Rotational constants (GHz): 1.969, 0.432, 0.398

### NC(=O)C(=O)CCC(=O)Cl, C5H6ClNO3

16
NC(=O)C(=O)CCC(=O)Cl
N 1.333 -0.815 -2.602
C 1.527 -0.571 -1.295
O 2.601 -0.476 -0.734
C 0.216 -0.421 -0.513
O -0.848 -0.584 -1.066
C 0.360 -0.091 0.945
C -0.984 0.138 1.604
C -1.635 1.400 1.110
O -1.157 2.218 0.399
Cl -3.285 1.600 1.753
H 2.124 -0.930 -3.207
H 0.395 -0.879 -2.954
H 1.015 0.776 1.034
H 0.896 -0.915 1.420
H -1.673 -0.684 1.419
H -0.885 0.234 2.686

Rotational constants (GHz): 3.055, 0.504, 0.482